**Electron affinities of radicals, computed (gas phase, 298.15 K, machine-learned potential, ±2 kJ/mol)**

radical,anion,electron affinity (kJ/mol)
[CH2]S(=O)(=O)CC(=S)OCOC(F)(F)F,[CH2-]S(=O)(=O)CC(=S)OCOC(F)(F)F,270
CS(=O)(=O)[CH]C(=S)OCOC(F)(F)F,CS(=O)(=O)[CH-]C(=S)OCOC(F)(F)F,351
[CH2]S(=O)(=O)COC(=S)CC=O,[CH2-]S(=O)(=O)COC(=S)CC=O,272
CS(=O)(=O)[CH]OC(=S)CC=O,CS(=O)(=O)[CH-]OC(=S)CC=O,264
CS(=O)(=O)COC(=S)[CH]C=O,CS(=O)(=O)COC(=S)[CH-]C=O,343
[CH2]S(=O)(=O)COC(=S)CF,[CH2-]S(=O)(=O)COC(=S)CF,271
CS(=O)(=O)[CH]OC(=S)CF,CS(=O)(=O)[CH-]OC(=S)CF,262
[CH2]S(=O)(=O)COC(=S)Cc1cccs1,[CH2-]S(=O)(=O)COC(=S)Cc1cccs1,262
CS(=O)(=O)[CH]OC(=S)Cc1cccs1,CS(=O)(=O)[CH-]OC(=S)Cc1cccs1,251
CS(=O)[CH]C(=S)OCN,CS(=O)[CH-]C(=S)OCN,283
CS(=O)[CH]C(=S)OCc1ccc(C#N)cc1,CS(=O)[CH-]C(=S)OCc1ccc(C#N)cc1,310
[CH2]S(=O)COC(=S)CC(=O)O,[CH2-]S(=O)COC(=S)CC(=O)O,208
CS(=O)[CH]OC(=S)CC(=O)O,CS(=O)[CH-]OC(=S)CC(=O)O,257
CS(=O)COC(=S)[CH]C(=O)O,CS(=O)COC(=S)[CH-]C(=O)O,332
CS(=O)COC(=S)CC([O])=O,CS(=O)COC(=S)CC(=O)[O-],417
[CH2]S(=O)COC(=S)CCF,[CH2-]S(=O)COC(=S)CCF,224
CS(=O)[CH]OC(=S)CCF,CS(=O)[CH-]OC(=S)CCF,234